Calculated deprotonation enthalpies (gas phase, 298.15 K, ±0.018 eV)

**FCC=NCS**

| ion formed | atom | deprotonation enthalpy (eV) |
| --- | --- | --- |
| FCC=NC[S-] | S | 14.990 |

**N#CC=NCO**

| ion formed | atom | deprotonation enthalpy (eV) |
| --- | --- | --- |
| N#CC=NC[O-] | O | 15.120 |